Calculated enthalpies of homolysis (isolated molecules, 298.15 K, machine-learned potential, ±0.5 kcal/mol)

CC=Cc1cccc(-c2ccccc2)c1

bond: radicals formed | enthalpy of homolysis (kcal/mol)
C-H: [CH2]C=Cc1cccc(-c2ccccc2)c1 + [H] | 82.8
C-C: [CH3] + [CH]=Cc1cccc(-c2ccccc2)c1 | 102.6
C-H: CC=[C]c1cccc(-c2ccccc2)c1 + [H] | 104.4
C-H: C[C]=Cc1cccc(-c2ccccc2)c1 + [H] | 107.8
C-H: CC=Cc1[c]c(-c2ccccc2)ccc1 + [H] | 111.8
C-H: CC=Cc1[c]ccc(-c2ccccc2)c1 + [H] | 112.2
C-H: CC=Cc1cccc(-c2[c]cccc2)c1 + [H] | 112.5
C-H: CC=Cc1c[c]cc(-c2ccccc2)c1 + [H] | 112.5
C-H: CC=Cc1cccc(-c2c[c]ccc2)c1 + [H] | 112.5
C-H: CC=Cc1cc[c]c(-c2ccccc2)c1 + [H] | 112.9
C-H: CC=Cc1cccc(-c2cc[c]cc2)c1 + [H] | 112.9
C-C: [CH]=CC + [c]1cccc(-c2ccccc2)c1 | 116.6
C-C: CC=Cc1c[c]ccc1 + [c]1ccccc1 | 117.8

CC=Cc1cccc(Br)c1

C-Br: CC=Cc1c[c]ccc1 + [Br] | 82.1
C-H: [CH2]C=Cc1cccc(Br)c1 + [H] | 83.0
C-C: [CH3] + [CH]=Cc1cccc(Br)c1 | 101.8
C-H: CC=[C]c1cccc(Br)c1 + [H] | 104.3
C-H: C[C]=Cc1cccc(Br)c1 + [H] | 107.8
C-H: CC=Cc1[c]ccc(Br)c1 + [H] | 112.6
C-H: CC=Cc1c[c]cc(Br)c1 + [H] | 112.7
C-H: CC=Cc1[c]c(Br)ccc1 + [H] | 113.2
C-H: CC=Cc1cc[c]c(Br)c1 + [H] | 114.4
C-C: [CH]=CC + Brc1c[c]ccc1 | 116.8

CC=Cc1cccc(C#N)c1

C-H: [CH2]C=Cc1cccc(C#N)c1 + [H] | 83.2
C-C: [CH3] + [CH]=Cc1cccc(C#N)c1 | 101.9
C-H: CC=[C]c1cccc(C#N)c1 + [H] | 104.5
C-H: C[C]=Cc1cccc(C#N)c1 + [H] | 107.7
C-H: CC=Cc1[c]ccc(C#N)c1 + [H] | 112.3
C-H: CC=Cc1c[c]cc(C#N)c1 + [H] | 113.2
C-H: CC=Cc1[c]c(C#N)ccc1 + [H] | 113.7
C-H: CC=Cc1cc[c]c(C#N)c1 + [H] | 114.9
C-C: [CH]=CC + N#Cc1c[c]ccc1 | 117.5
C-C: CC=Cc1c[c]ccc1 + [C]#N | 133.8